## Bonds broken and formed, computed (isolated molecules, 298.15 K, bond dissociation enthalpies in kJ/mol, ±1.9 kJ/mol)

CC(=O)CC=NCBr + [H][H] (hydrogen) -> CC(=O)CC=N + CBr (bromomethane); broken N-C in CC(=O)CC=NCBr 310.6, H-H in [H][H] (hydrogen) 435.4; formed N-H in CC(=O)CC=N 377.5, C-H in CBr (bromomethane) 420.9; ΔH 746.0 - 798.4 = -52.4 kJ/mol